**Computed geometry (isolated molecules, Å, at the energy minimum)**

21
C7H10O4
H -2.277 -2.244 0.140
H 1.145 -0.647 0.381
C -1.347 -1.705 0.002
O 0.861 -0.248 2.391
O 0.151 -0.849 -1.806
H -0.383 -2.878 -1.570
C 1.435 2.060 0.673
H 2.133 3.725 0.215
H -1.437 -0.934 1.937
C -1.107 -1.024 -2.462
C -0.871 -0.979 1.014
C 0.408 -0.197 1.047
H -1.822 -0.229 -2.292
H -1.045 -1.412 -3.469
H -0.565 1.722 1.253
H 1.708 0.210 2.401
O 2.477 1.707 1.172
O 1.286 3.272 0.111
H -0.201 1.277 -0.414
C -0.724 -1.875 -1.331
C 0.175 1.246 0.607

Structure: O=C(O)C[C@@H](O)/C=C\[C@H]1CO1